**Computed reaction enthalpies from bond strengths (gas phase, 298.15 K, bond dissociation enthalpies in kcal/mol, machine-learned potential, ±0.5 kcal/mol)**

O=C(CO)OCc1ccccc1 + OO (hydrogen peroxide) → OCc1ccccc1 (benzyl alcohol) + O=C(CO)OO: ΔH 1.7 kcal/mol
  broken: C-O in O=C(CO)OCc1ccccc1 79.8, O-O in OO (hydrogen peroxide) 50.1
  formed: C-O in OCc1ccccc1 (benzyl alcohol) 81.3, O-O in O=C(CO)OO 46.9

CCC(=NC)C(C)=O + C (methane) → CC (ethane) + CCC(C=O)=NC: ΔH 13.8 kcal/mol
  broken: C-C in CCC(=NC)C(C)=O 84.7, C-H in C (methane) 104.7
  formed: C-C in CC (ethane) 90.0, C-H in CCC(C=O)=NC 85.6